Vibrations (calculated, isolated molecules, harmonic)

**C/N=C(\[SiH3])CC(=O)O, C4H9NO2Si**

Vibrational wavenumbers, cm⁻¹: 47, 66, 108, 121, 198, 248, 282, 294, 368, 418, 492, 519, 612, 630, 657, 675, 736, 898, 927, 931, 952, 984, 1056, 1112, 1121, 1169, 1185, 1232, 1302, 1411, 1442, 1451, 1483, 1508, 1671, 1801, 2239, 2270, 2282, 3010, 3043, 3097, 3117, 3118, 3766
Zero-point energy: 335.3 kJ/mol
Entropy at 298.15 K (vibrations below 60 cm^-1 counted as 60): 409.3 J/(mol K)
Rotational constants (GHz): 2.798, 1.067, 0.868

**C/N=C(\[SiH3])CC(C)=O, C5H11NOSi**

Vibrational wavenumbers, cm⁻¹: 51, 66, 106, 117, 125, 202, 257, 280, 296, 341, 411, 464, 491, 570, 623, 665, 723, 832, 860, 928, 952, 970, 988, 1010, 1069, 1117, 1124, 1184, 1193, 1235, 1348, 1400, 1441, 1443, 1473, 1483, 1486, 1508, 1670, 1763, 2230, 2269, 2281, 3010, 3017, 3045, 3088, 3096, 3116, 3117, 3164
Zero-point energy: 392.9 kJ/mol
Entropy at 298.15 K (vibrations below 60 cm^-1 counted as 60): 423.3 J/(mol K)
Rotational constants (GHz): 2.754, 1.065, 0.863

**C/N=C(/[SiH3])CCOC, C5H13NOSi**

Vibrational wavenumbers, cm⁻¹: 13, 64, 94, 102, 165, 184, 209, 237, 240, 285, 338, 426, 454, 574, 649, 664, 726, 843, 923, 943, 958, 972, 996, 1037, 1061, 1098, 1136, 1162, 1176, 1190, 1231, 1251, 1289, 1352, 1413, 1425, 1476, 1481, 1496, 1500, 1511, 1521, 1530, 1653, 2253, 2256, 2263, 2981, 3000, 3017, 3020, 3054, 3059, 3085, 3114, 3134, 3147
Zero-point energy: 457.2 kJ/mol
Entropy at 298.15 K (vibrations below 60 cm^-1 counted as 60): 432.9 J/(mol K)
Rotational constants (GHz): 2.172, 1.144, 0.844

**C/N=C(/[SiH3])CN(C)C, C5H14N2Si**

Vibrational wavenumbers, cm⁻¹: 45, 82, 95, 135, 181, 205, 234, 256, 268, 320, 391, 397, 417, 434, 522, 642, 668, 694, 882, 932, 950, 958, 975, 1006, 1070, 1072, 1082, 1122, 1130, 1165, 1192, 1208, 1310, 1314, 1365, 1424, 1445, 1464, 1483, 1490, 1492, 1504, 1506, 1518, 1519, 1666, 2248, 2252, 2267, 2949, 2953, 2963, 3016, 3046, 3080, 3081, 3084, 3126, 3128, 3136
Zero-point energy: 487.8 kJ/mol
Entropy at 298.15 K (vibrations below 60 cm^-1 counted as 60): 427.6 J/(mol K)
Rotational constants (GHz): 1.993, 1.222, 0.905

**C/N=C(/[SiH3])COC, C4H11NOSi**

Vibrational wavenumbers, cm⁻¹: 51, 83, 98, 134, 179, 200, 231, 252, 341, 404, 428, 498, 637, 657, 808, 918, 942, 948, 956, 966, 1024, 1076, 1120, 1158, 1180, 1189, 1231, 1314, 1393, 1431, 1474, 1478, 1495, 1500, 1513, 1517, 1657, 2234, 2238, 2294, 2986, 2998, 3033, 3057, 3076, 3106, 3128, 3144
Zero-point energy: 381.5 kJ/mol
Entropy at 298.15 K (vibrations below 60 cm^-1 counted as 60): 406.9 J/(mol K)
Rotational constants (GHz): 2.577, 1.616, 1.172

**C/N=C(/[SiH3])CP(C)C, C5H14NPSi**

Vibrational wavenumbers, cm⁻¹: 43, 53, 75, 107, 114, 170, 199, 208, 225, 241, 268, 292, 337, 427, 482, 639, 646, 689, 700, 730, 760, 807, 840, 896, 925, 938, 956, 960, 967, 989, 1072, 1100, 1141, 1191, 1221, 1316, 1330, 1423, 1452, 1467, 1469, 1477, 1481, 1494, 1518, 1652, 2242, 2260, 2274, 3020, 3022, 3025, 3030, 3090, 3092, 3110, 3113, 3125, 3127, 3136
Zero-point energy: 467.5 kJ/mol
Entropy at 298.15 K (vibrations below 60 cm^-1 counted as 60): 460.4 J/(mol K)
Rotational constants (GHz): 1.741, 0.956, 0.737